# Bonds broken and formed, calculated (gas phase, 298.15 K, bond dissociation enthalpies in kcal/mol, from a machine-learned potential, ±0.6 kcal/mol)

C=CCNS(=O)(=O)c1cccc(Cl)c1 + Br (hydrogen bromide) → C=CBr + CNS(=O)(=O)c1cccc(Cl)c1
Broken: C-C in C=CCNS(=O)(=O)c1cccc(Cl)c1 96.0, Br-H in Br (hydrogen bromide) 87.2
Formed: C-Br in C=CBr 79.8, C-H in CNS(=O)(=O)c1cccc(Cl)c1 95.9
ΔH = 183.2 - 175.7 = 7.5 kcal/mol